# Reaction enthalpies from bond strengths, calculated (gas phase, 298.15 K, bond dissociation enthalpies in kcal/mol, ±0.5 kcal/mol)

NC(F)C(=O)OCCO + CCl (chloromethane) → C (methane) + NC(F)(Cl)C(=O)OCCO: ΔH -3.5 kcal/mol
  broken: H-C in NC(F)C(=O)OCCO 87.6, C-Cl in CCl (chloromethane) 83.6
  formed: H-C in C (methane) 104.7, C-Cl in NC(F)(Cl)C(=O)OCCO 70.0

NC(N)C(=O)OCF + N (ammonia) → NC(=O)C(N)N + OCF: ΔH -4.8 kcal/mol
  broken: C-O in NC(N)C(=O)OCF 93.8, N-H in N (ammonia) 107.2
  formed: C-N in NC(=O)C(N)N 101.6, O-H in OCF 104.2

NC(O)C(=O)OCCl + CCl (chloromethane) → CC(N)(O)C(=O)OCCl + Cl (hydrogen chloride): ΔH -12.2 kcal/mol
  broken: C-H in NC(O)C(=O)OCCl 76.6, C-Cl in CCl (chloromethane) 83.6
  formed: C-C in CC(N)(O)C(=O)OCCl 69.4, H-Cl in Cl (hydrogen chloride) 103.0